**Calculated vibrations (isolated molecules, harmonic)**

**FC(F)[C@H]1CC[C@H]1[C@H]1CO1, C7H10F2O**

Frequencies (harmonic, cm-1): 79, 97, 104, 150, 210, 232, 301, 382, 408, 514, 568, 632, 671, 751, 826, 893, 902, 923, 963, 963, 981, 1051, 1066, 1096, 1112, 1123, 1147, 1168, 1173, 1186, 1225, 1256, 1261, 1279, 1280, 1287, 1334, 1376, 1390, 1440, 1461, 1490, 1509, 1533, 3067, 3072, 3080, 3097, 3112, 3122, 3127, 3143, 3145, 3208
Zero-point energy: 430 kJ/mol
Entropy at 298.15 K (vibrations below 60 cm^-1 counted as 60): 397.9 J/(mol K)
Rotational constants (GHz): 2.000, 1.112, 0.828

**FC(F)[C@H]1CC[C@H]1[C@@H]1CO1, C7H10F2O**

Frequencies (harmonic, cm-1): 49, 86, 111, 138, 205, 237, 297, 341, 394, 502, 569, 649, 718, 770, 832, 855, 894, 921, 963, 972, 989, 1027, 1064, 1099, 1115, 1123, 1158, 1169, 1185, 1202, 1229, 1255, 1263, 1277, 1281, 1292, 1317, 1369, 1411, 1430, 1468, 1484, 1506, 1534, 3074, 3076, 3084, 3097, 3105, 3112, 3130, 3144, 3148, 3208
Zero-point energy: 430 kJ/mol
Entropy at 298.15 K (vibrations below 60 cm^-1 counted as 60): 402.6 J/(mol K)
Rotational constants (GHz): 2.092, 0.976, 0.801

**FC(F)[C@H]1CC[C@@H]1Cc1ccccc1, C12H14F2**

Frequencies (harmonic, cm-1): 32, 44, 52, 77, 131, 155, 198, 244, 285, 348, 378, 411, 432, 493, 544, 577, 623, 629, 693, 713, 764, 795, 831, 844, 861, 900, 925, 936, 958, 988, 988, 1006, 1019, 1043, 1050, 1074, 1082, 1121, 1129, 1133, 1173, 1182, 1192, 1199, 1230, 1233, 1255, 1267, 1275, 1283, 1328, 1336, 1359, 1371, 1388, 1412, 1431, 1486, 1489, 1493, 1511, 1533, 1632, 1654, 3030, 3055, 3059, 3068, 3082, 3084, 3097, 3123, 3147, 3169, 3170, 3187, 3196, 3208
Zero-point energy: 615 kJ/mol
Entropy at 298.15 K (vibrations below 60 cm^-1 counted as 60): 467.8 J/(mol K)
Rotational constants (GHz): 1.038, 0.490, 0.410

**FC(F)[C@H]1CC[C@@H]1Oc1ccccc1, C11H12F2O**

Frequencies (harmonic, cm-1): 33, 51, 58, 115, 126, 149, 220, 248, 265, 339, 419, 440, 477, 517, 556, 595, 613, 634, 702, 714, 764, 789, 829, 832, 864, 900, 933, 958, 978, 992, 997, 1016, 1045, 1071, 1079, 1102, 1132, 1137, 1151, 1171, 1189, 1193, 1226, 1247, 1255, 1268, 1283, 1297, 1331, 1359, 1370, 1389, 1413, 1439, 1486, 1492, 1512, 1533, 1638, 1652, 3047, 3076, 3092, 3094, 3102, 3138, 3159, 3185, 3191, 3205, 3212, 3221
Zero-point energy: 552 kJ/mol
Entropy at 298.15 K (vibrations below 60 cm^-1 counted as 60): 463.2 J/(mol K)
Rotational constants (GHz): 1.766, 0.306, 0.293

**FC(F)[C@H]1CC[C@@H]1S, C5H8F2S**

Frequencies (harmonic, cm-1): 64, 94, 147, 212, 227, 282, 338, 403, 536, 554, 703, 733, 809, 877, 930, 952, 969, 1003, 1048, 1096, 1117, 1138, 1184, 1219, 1240, 1263, 1265, 1274, 1306, 1372, 1409, 1429, 1490, 1510, 2704, 3070, 3083, 3087, 3096, 3107, 3137, 3150
Zero-point energy: 327 kJ/mol
Entropy at 298.15 K (vibrations below 60 cm^-1 counted as 60): 381.1 J/(mol K)
Rotational constants (GHz): 2.249, 1.340, 0.958

**fluorocyclobutane (FC1CCC1), C4H7F**

Frequencies (harmonic, cm-1): 172, 374, 457, 603, 762, 791, 922, 926, 953, 984, 1079, 1130, 1168, 1192, 1251, 1252, 1263, 1278, 1318, 1397, 1480, 1494, 1520, 3077, 3078, 3083, 3084, 3138, 3143, 3154
Zero-point energy: 272 kJ/mol
Entropy at 298.15 K (vibrations below 60 cm^-1 counted as 60): 293.0 J/(mol K)
Rotational constants (GHz): 10.385, 4.308, 3.432